**Bond dissociation enthalpy by substituent, computed (gas phase, 298.15 K, machine-learned potential, ±0.6 kcal/mol)**

substituent: molecule, product, bond dissociation enthalpy (kcal/mol)
- tert-butyl: CC(C)(C)c1cccnc1S(C)(=O)=O, CC(C)(C)c1[c]ccnc1S(C)(=O)=O + [H], 109.5
- dimethylamino: CN(C)c1cccnc1S(C)(=O)=O, CN(C)c1[c]ccnc1S(C)(=O)=O + [H], 111.6
- isopropyl: CC(C)c1cccnc1S(C)(=O)=O, CC(C)c1[c]ccnc1S(C)(=O)=O + [H], 111.6
- cyclopropyl: CS(=O)(=O)c1ncccc1C1CC1, CS(=O)(=O)c1ncc[c]c1C1CC1 + [H], 111.7
- vinyl: C=Cc1cccnc1S(C)(=O)=O, C=Cc1[c]ccnc1S(C)(=O)=O + [H], 112.0
- aminomethyl: CS(=O)(=O)c1ncccc1CN, CS(=O)(=O)c1ncc[c]c1CN + [H], 112.3
- acetamido: CC(=O)Nc1cccnc1S(C)(=O)=O, CC(=O)Nc1[c]ccnc1S(C)(=O)=O + [H], 112.4
- ethyl: CCc1cccnc1S(C)(=O)=O, CCc1[c]ccnc1S(C)(=O)=O + [H], 112.4
- methoxy: COc1cccnc1S(C)(=O)=O, COc1[c]ccnc1S(C)(=O)=O + [H], 112.5
- methyl: Cc1cccnc1S(C)(=O)=O, Cc1[c]ccnc1S(C)(=O)=O + [H], 112.5
- H: CS(=O)(=O)c1ccccn1, CS(=O)(=O)c1c[c]ccn1 + [H], 112.6
- methylthio: CSc1cccnc1S(C)(=O)=O, CSc1[c]ccnc1S(C)(=O)=O + [H], 112.7
- benzyl: CS(=O)(=O)c1ncccc1Cc1ccccc1, CS(=O)(=O)c1ncc[c]c1Cc1ccccc1 + [H], 112.8
- hydroxymethyl: CS(=O)(=O)c1ncccc1CO, CS(=O)(=O)c1ncc[c]c1CO + [H], 112.9
- amino: CS(=O)(=O)c1ncccc1N, CS(=O)(=O)c1ncc[c]c1N + [H], 112.9
- phenyl: CS(=O)(=O)c1ncccc1-c1ccccc1, CS(=O)(=O)c1ncc[c]c1-c1ccccc1 + [H], 112.9
- acetyl: CC(=O)c1cccnc1S(C)(=O)=O, CC(=O)c1[c]ccnc1S(C)(=O)=O + [H], 113.0
- mercapto: CS(=O)(=O)c1ncccc1S, CS(=O)(=O)c1ncc[c]c1S + [H], 113.2
- bromo: CS(=O)(=O)c1ncccc1Br, CS(=O)(=O)c1ncc[c]c1Br + [H], 113.8
- trifluoromethyl: CS(=O)(=O)c1ncccc1C(F)(F)F, CS(=O)(=O)c1ncc[c]c1C(F)(F)F + [H], 113.8
- ethynyl: C#Cc1cccnc1S(C)(=O)=O, C#Cc1[c]ccnc1S(C)(=O)=O + [H], 113.9
- methoxycarbonyl: COC(=O)c1cccnc1S(C)(=O)=O, COC(=O)c1[c]ccnc1S(C)(=O)=O + [H], 114.2
- methylsulfonyl: CS(=O)(=O)c1cccnc1S(C)(=O)=O, CS(=O)(=O)c1[c]ccnc1S(C)(=O)=O + [H], 114.3
- chloro: CS(=O)(=O)c1ncccc1Cl, CS(=O)(=O)c1ncc[c]c1Cl + [H], 114.3
- cyano: CS(=O)(=O)c1ncccc1C#N, CS(=O)(=O)c1ncc[c]c1C#N + [H], 114.5
- hydroxy: CS(=O)(=O)c1ncccc1O, CS(=O)(=O)c1ncc[c]c1O + [H], 114.6
- acetoxy: CC(=O)Oc1cccnc1S(C)(=O)=O, CC(=O)Oc1[c]ccnc1S(C)(=O)=O + [H], 114.7
- carbamoyl: CS(=O)(=O)c1ncccc1C(N)=O, CS(=O)(=O)c1ncc[c]c1C(N)=O + [H], 114.8
- formyl: CS(=O)(=O)c1ncccc1C=O, CS(=O)(=O)c1ncc[c]c1C=O + [H], 115.0
- carboxy: CS(=O)(=O)c1ncccc1C(=O)O, CS(=O)(=O)c1ncc[c]c1C(=O)O + [H], 115.0
- nitro: CS(=O)(=O)c1ncccc1[N+](=O)[O-], CS(=O)(=O)c1ncc[c]c1[N+](=O)[O-] + [H], 115.1
- fluoro: CS(=O)(=O)c1ncccc1F, CS(=O)(=O)c1ncc[c]c1F + [H], 115.2